Deprotonation enthalpies of C#Cc1cccc(CCSC)c1 (computed, isolated molecules, 298.15 K, ±0.5 kcal/mol):

ion formed: atom, deprotonation enthalpy (kcal/mol)
- [C-]#Cc1cccc(CCSC)c1: C, 368.7